**Conformers (calculated, isolated molecules, atoms numbered as in the SMILES, hydrogens last, ±0.4 kJ/mol)**

CC(=O)NC[P@](C)n1nccn1

| conformer | shape | ΔE (kJ/mol) |
| --- | --- | --- |
| 1 | C1-C2-N4-C5 174°; C2-N4-C5-P6 -99°; N4-C5-P6-C7 37°; C5-P6-N8-N9 39°; hydrogen bond N4-H···N9 2.24 Å | 0.00 |
| 2 | C1-C2-N4-C5 -177°; C2-N4-C5-P6 106°; N4-C5-P6-C7 174°; C5-P6-N8-N9 155° | 8.90 |
| 3 | C1-C2-N4-C5 -175°; C2-N4-C5-P6 94°; N4-C5-P6-C7 171°; C5-P6-N8-N9 -9° | 9.45 |
| 4 | C1-C2-N4-C5 -170°; C2-N4-C5-P6 93°; N4-C5-P6-C7 49°; C5-P6-N8-N9 -98° | 12.47 |

O=C(O[C@H]1CCC[C@H](O)C1)[C@]12N[C@@](Cl)(C(F)F)N[C@H]1CCS2

| conformer | shape | ΔE (kJ/mol) |
| --- | --- | --- |
| 1 | O1-C2-O3-C4 0°; C2-O3-C4-C5 -65°; C7-C8-O9-H31 176°; O1-C2-C11-N12 143°; N12-C13-C15-F16 -61°; O3 on C4 equatorial; O9 on C8 axial | 0.00 |
| 2 | O1-C2-O3-C4 -4°; C2-O3-C4-C5 156°; C7-C8-O9-H31 173°; O1-C2-C11-N12 138°; N12-C13-C15-F16 64°; O3 on C4 axial; O9 on C8 equatorial | 2.13 |
| 3 | O1-C2-O3-C4 -5°; C2-O3-C4-C5 158°; C7-C8-O9-H31 -61°; O1-C2-C11-N12 -24°; N12-C13-C15-F16 65°; O3 on C4 axial; O9 on C8 equatorial | 3.23 |
| 4 | O1-C2-O3-C4 3°; C2-O3-C4-C5 80°; C7-C8-O9-H31 177°; O1-C2-C11-N12 139°; N12-C13-C15-F16 64°; O3 on C4 axial; O9 on C8 equatorial | 5.50 |
| 5 | O1-C2-O3-C4 -7°; C2-O3-C4-C5 156°; C7-C8-O9-H31 -64°; O1-C2-C11-N12 -22°; N12-C13-C15-F16 174°; O3 on C4 equatorial; O9 on C8 axial | 5.71 |

O=C(O[C@H]1CCC[C@H](O)C1)[C@]12N[C@@](Cl)(C(F)F)N[C@@H]1CCS2

| conformer | shape | ΔE (kJ/mol) |
| --- | --- | --- |
| 1 | O1-C2-O3-C4 0°; C2-O3-C4-C5 159°; C7-C8-O9-H31 -174°; O1-C2-C11-N12 148°; N12-C13-C15-F16 61°; O3 on C4 equatorial; O9 on C8 axial | 0.00 |
| 2 | O1-C2-O3-C4 1°; C2-O3-C4-C5 82°; C7-C8-O9-H31 178°; O1-C2-C11-N12 -27°; N12-C13-C15-F16 60°; O3 on C4 equatorial; O9 on C8 axial | 5.08 |
| 3 | O1-C2-O3-C4 -2°; C2-O3-C4-C5 159°; C7-C8-O9-H31 -174°; O1-C2-C11-N12 -30°; N12-C13-C15-F16 174°; O3 on C4 equatorial; O9 on C8 axial | 8.00 |
| 4 | O1-C2-O3-C4 1°; C2-O3-C4-C5 -65°; C7-C8-O9-H31 174°; O1-C2-C11-N12 -30°; N12-C13-C15-F16 61°; O3 on C4 equatorial; O9 on C8 axial | 13.16 |
| 5 | O1-C2-O3-C4 1°; C2-O3-C4-C5 160°; C7-C8-O9-H31 59°; O1-C2-C11-N12 132°; N12-C13-C15-F16 63° | 21.97 |

O=C(O[C@H]1CCC[C@H](O)C1)[C@@]12N[C@](Cl)(C(F)F)N[C@@H]1CCS2

| conformer | shape | ΔE (kJ/mol) |
| --- | --- | --- |
| 1 | O1-C2-O3-C4 -5°; C2-O3-C4-C5 162°; C7-C8-O9-H31 174°; O1-C2-C11-N12 32°; N12-C13-C15-F16 63°; O3 on C4 axial; O9 on C8 equatorial | 0.00 |
| 2 | O1-C2-O3-C4 1°; C2-O3-C4-C5 82°; C7-C8-O9-H31 -58°; O1-C2-C11-N12 -141°; N12-C13-C15-F16 62°; O3 on C4 axial; O9 on C8 equatorial | 3.53 |
| 3 | O1-C2-O3-C4 2°; C2-O3-C4-C5 83°; C7-C8-O9-H31 176°; O1-C2-C11-N12 -138°; N12-C13-C15-F16 -66°; O3 on C4 axial; O9 on C8 equatorial | 8.08 |
| 4 | O1-C2-O3-C4 1°; C2-O3-C4-C5 84°; C7-C8-O9-H31 178°; O1-C2-C11-N12 -142°; N12-C13-C15-F16 61°; O3 on C4 equatorial; O9 on C8 axial | 11.39 |
| 5 | O1-C2-O3-C4 3°; C2-O3-C4-C5 153°; C7-C8-O9-H31 -65°; O1-C2-C11-N12 -141°; N12-C13-C15-F16 61°; O3 on C4 equatorial; O9 on C8 axial | 17.49 |

O=C(O[C@H]1CCC[C@@H](O)C1)[C@]12N[C@](Cl)(C(F)F)N[C@H]1CCS2

| conformer | shape | ΔE (kJ/mol) |
| --- | --- | --- |
| 1 | O1-C2-O3-C4 -10°; C2-O3-C4-C5 160°; C7-C8-O9-H31 156°; O1-C2-C11-N12 -41°; N12-C13-C15-F16 -179°; O3 on C4 axial; O9 on C8 axial | 0.00 |
| 2 | O1-C2-O3-C4 -5°; C2-O3-C4-C5 160°; C7-C8-O9-H31 -180°; O1-C2-C11-N12 -17°; N12-C13-C15-F16 179°; O3 on C4 equatorial; O9 on C8 equatorial | 21.88 |
| 3 | O1-C2-O3-C4 -4°; C2-O3-C4-C5 157°; C7-C8-O9-H31 -180°; O1-C2-C11-N12 -26°; N12-C13-C15-F16 -53°; O3 on C4 equatorial; O9 on C8 equatorial | 22.85 |
| 4 | O1-C2-O3-C4 -5°; C2-O3-C4-C5 160°; C7-C8-O9-H31 64°; O1-C2-C11-N12 -14°; N12-C13-C15-F16 -53°; O3 on C4 equatorial; O9 on C8 equatorial; hydrogen bond N12-H···O1 2.15 Å | 24.82 |
| 5 | O1-C2-O3-C4 -1°; C2-O3-C4-C5 155°; C7-C8-O9-H31 -60°; O1-C2-C11-N12 141°; N12-C13-C15-F16 -53°; O3 on C4 equatorial; O9 on C8 equatorial | 25.44 |

COC(=O)c1cc(/N=N/C[P@](C)c2nnco2)cc(N)n1

| conformer | shape | ΔE (kJ/mol) |
| --- | --- | --- |
| 1 | C1-O2-C3-O4 0°; O2-C3-C5-C6 177°; C6-C7-N8-N9 -32°; N8-N9-C10-P11 87°; N9-C10-P11-C12 40° | 0.00 |
| 2 | C1-O2-C3-O4 0°; O2-C3-C5-C6 -179°; C6-C7-N8-N9 -144°; N8-N9-C10-P11 114°; N9-C10-P11-C12 56° | 0.02 |
| 3 | C1-O2-C3-O4 1°; O2-C3-C5-C6 -179°; C6-C7-N8-N9 8°; N8-N9-C10-P11 96°; N9-C10-P11-C12 42° | 4.46 |
| 4 | C1-O2-C3-O4 0°; O2-C3-C5-C6 0°; C6-C7-N8-N9 -18°; N8-N9-C10-P11 98°; N9-C10-P11-C12 49° | 9.83 |
| 5 | C1-O2-C3-O4 0°; O2-C3-C5-C6 0°; C6-C7-N8-N9 -2°; N8-N9-C10-P11 -111°; N9-C10-P11-C12 -68° | 18.21 |